# Isomers of C9H13NO4, computed (gas phase, 298.15 K, ±0.2 kcal/mol)

isomer: relative enthalpy (kcal/mol)
C=CO[C@H](/C=C/NC(C)=O)CC(=O)O: 2.5
C=CO[C@H](/C=C\NC(C)=O)CC(=O)O: 0.0